Computed bond strengths (gas phase, 298.15 K, ±1.9 kJ/mol)

OCc1c[nH]c(Cl)n1

| bond | radicals formed | bond dissociation enthalpy (kJ/mol) |
| --- | --- | --- |
| C-O | [OH] + [CH2]c1c[nH]c(Cl)n1 | 347 |
| C-C | [CH2]O + Clc1n[c]c[nH]1 | 446 |
| C-Cl | OCc1c[nH][c]n1 + [Cl] | 414 |
| O-H | [O]Cc1c[nH]c(Cl)n1 + [H] | 442 |
| C-H | O[CH]c1c[nH]c(Cl)n1 + [H] | 348 |
| C-H | OCc1[c][nH]c(Cl)n1 + [H] | 506 |
| N-H | OCC1=C[N]C(Cl)=N1 + [H] | 378 |

OCc1c[nH]c(S)n1

| bond | radicals formed | bond dissociation enthalpy (kJ/mol) |
| --- | --- | --- |
| C-O | [OH] + [CH2]c1c[nH]c(S)n1 | 346 |
| C-C | [CH2]O + Sc1n[c]c[nH]1 | 446 |
| C-S | OCc1c[nH][c]n1 + [SH] | 383 |
| O-H | [O]Cc1c[nH]c(S)n1 + [H] | 442 |
| C-H | O[CH]c1c[nH]c(S)n1 + [H] | 347 |
| C-H | OCc1[c][nH]c(S)n1 + [H] | 504 |
| N-H | OCC1=C[N]C(S)=N1 + [H] | 358 |
| S-H | OCc1c[nH]c([S])n1 + [H] | 316 |